Conformers, calculated (gas phase, atoms numbered as in the SMILES, hydrogens last, ±0.4 kJ/mol)

CSc1csc(C2CC2)n1

conformer,shape,energy above the lowest (kJ/mol)
1,C1-S2-C3-C4 0°; S5-C6-C7-C8 -146°,0.0
2,C1-S2-C3-C4 144°; S5-C6-C7-C8 -145°,0.7

19
CSc1csc(C2CC2)n1 conformer 1, 0.0 kJ/mol
C 3.778 -1.216 0.188
S 2.193 -1.637 -0.544
C 1.213 -0.338 0.091
C 1.593 0.692 0.904
S 0.232 1.688 1.227
C -0.747 0.656 0.250
C -2.178 0.924 0.048
C -3.113 -0.254 -0.088
C -2.787 0.573 -1.288
N -0.112 -0.353 -0.276
H 3.724 -1.244 1.274
H 4.111 -0.236 -0.147
H 4.482 -1.969 -0.155
H 2.561 0.912 1.316
H -2.557 1.801 0.551
H -2.652 -1.227 -0.020
H -4.092 -0.157 0.355
H -3.541 1.240 -1.675
H -2.109 0.144 -2.011

19
CSc1csc(C2CC2)n1 conformer 2, 0.7 kJ/mol
C 2.597 1.255 -1.374
S 1.504 2.617 -0.927
C 0.417 1.780 0.164
C -0.118 2.353 1.281
S -1.218 1.262 2.013
C -0.863 0.098 0.788
C -1.497 -1.229 0.785
C -0.679 -2.405 0.305
C -1.786 -1.876 -0.548
N -0.008 0.501 -0.109
H 2.018 0.440 -1.796
H 3.282 1.648 -2.121
H 3.158 0.911 -0.509
H 0.087 3.326 1.692
H -2.199 -1.406 1.586
H -0.824 -3.345 0.813
H 0.330 -2.177 -0.000
H -1.508 -1.299 -1.416
H -2.693 -2.453 -0.628

CSc1csc(C=O)n1

conformer,shape,energy above the lowest (kJ/mol)
1,C1-S2-C3-C4 -179°; S5-C6-C7-O8 0°,0.0
2,C1-S2-C3-C4 0°; S5-C6-C7-O8 0°,0.4
3,C1-S2-C3-C4 153°; S5-C6-C7-O8 1°,0.4
4,C1-S2-C3-C4 -180°; S5-C6-C7-O8 -179°,14.5

14
CSc1csc(C=O)n1 conformer 1, 0.0 kJ/mol
C 2.194 1.384 0.472
S 2.214 0.101 -0.789
C 0.563 -0.472 -0.679
C 0.064 -1.497 -1.451
S -1.573 -1.778 -1.078
C -1.494 -0.519 0.082
C -2.657 -0.141 0.898
O -3.735 -0.681 0.805
N -0.330 0.078 0.191
H 1.951 0.964 1.442
H 1.482 2.162 0.216
H 3.201 1.793 0.485
H 0.583 -2.074 -2.197
H -2.461 0.680 1.604

14
CSc1csc(C=O)n1 conformer 2, 0.4 kJ/mol
C -2.160 1.844 -0.744
S -2.028 0.506 0.447
C -0.379 0.009 0.164
C 0.529 0.523 -0.730
S 2.013 -0.316 -0.615
C 1.324 -1.298 0.613
C 2.089 -2.372 1.270
O 3.237 -2.628 0.991
N 0.083 -1.029 0.924
H -2.015 1.478 -1.759
H -1.449 2.637 -0.521
H -3.169 2.234 -0.649
H 0.403 1.333 -1.427
H 1.523 -2.921 2.035

14
CSc1csc(C=O)n1 conformer 3, 0.4 kJ/mol
C -2.453 -0.666 0.802
S -1.819 -1.240 -0.784
C -0.172 -0.648 -0.690
C 0.881 -1.239 -1.345
S 2.306 -0.333 -1.124
C 1.417 0.763 -0.147
C 2.047 1.937 0.478
O 3.213 2.218 0.332
N 0.143 0.491 -0.006
H -1.979 -1.198 1.622
H -2.292 0.402 0.903
H -3.518 -0.880 0.793
H 0.867 -2.146 -1.926
H 1.360 2.539 1.091

14
CSc1csc(C=O)n1 conformer 4, 14.5 kJ/mol
C -2.564 0.543 0.328
S -2.066 -0.580 -0.987
C -0.331 -0.575 -0.752
C 0.541 -1.303 -1.533
S 2.135 -1.047 -1.010
C 1.548 0.009 0.214
C 2.497 0.656 1.142
O 2.168 1.399 2.033
N 0.247 0.163 0.233
H -2.277 0.148 1.297
H -3.647 0.610 0.257
H -2.118 1.522 0.183
H 0.310 -1.949 -2.362
H 3.556 0.404 0.958

CSc1csc(Cc2ccccc2)n1

conformer,shape,energy above the lowest (kJ/mol)
1,C1-S2-C3-C4 1°; S5-C6-C7-C8 -81°; C6-C7-C8-C9 -66°,0.0
2,C1-S2-C3-C4 143°; S5-C6-C7-C8 -86°; C6-C7-C8-C9 -60°,0.3
3,C1-S2-C3-C4 141°; S5-C6-C7-C8 -91°; C6-C7-C8-C9 109°,0.5
4,C1-S2-C3-C4 -142°; S5-C6-C7-C8 -70°; C6-C7-C8-C9 -64°,0.7
5,C1-S2-C3-C4 -179°; S5-C6-C7-C8 75°; C6-C7-C8-C9 53°,1.9

CSc1csc(N(C)C)n1

conformer,shape,energy above the lowest (kJ/mol)
1,C1-S2-C3-C4 0°; S5-C6-N7-C8 -164°,0.0
2,C1-S2-C3-C4 140°; S5-C6-N7-C8 162°,0.8
3,C1-S2-C3-C4 -140°; S5-C6-N7-C8 20°,1.2

CSc1csc(OC(C)=O)n1

conformer,shape,energy above the lowest (kJ/mol)
1,C1-S2-C3-C4 138°; S5-C6-O7-C8 -98°; C6-O7-C8-C9 -175°,0.0
2,C1-S2-C3-C4 -140°; S5-C6-O7-C8 -95°; C6-O7-C8-C9 -175°,1.1

18
CSc1csc(OC(C)=O)n1 conformer 1, 0.0 kJ/mol
C 2.605 0.871 1.989
S 1.956 -0.652 2.706
C 0.842 -1.115 1.437
C 0.691 -2.396 0.993
S -0.578 -2.471 -0.161
C -0.782 -0.773 0.029
O -1.762 -0.123 -0.665
C -1.352 0.516 -1.821
C -2.498 1.275 -2.406
O -0.241 0.433 -2.245
N -0.010 -0.186 0.875
H 3.253 1.310 2.744
H 3.179 0.659 1.091
H 1.788 1.549 1.765
H 1.252 -3.267 1.283
H -3.327 0.597 -2.597
H -2.180 1.752 -3.326
H -2.837 2.020 -1.690

18
CSc1csc(OC(C)=O)n1 conformer 2, 1.1 kJ/mol
C 0.395 -3.226 1.494
S 0.158 -1.918 2.713
C 0.576 -0.528 1.733
C 1.310 0.527 2.192
S 1.405 1.744 0.985
C 0.480 0.723 -0.046
O 0.212 1.106 -1.328
C -1.007 1.732 -1.524
C -1.213 1.985 -2.981
O -1.742 2.008 -0.626
N 0.105 -0.409 0.442
H 0.084 -4.149 1.975
H 1.440 -3.298 1.207
H -0.225 -3.035 0.624
H 1.792 0.631 3.148
H -1.287 1.032 -3.501
H -2.124 2.556 -3.119
H -0.360 2.521 -3.389

CSc1csc(SC)n1

conformer,shape,energy above the lowest (kJ/mol)
1,C1-S2-C3-C4 143°; S5-C6-S7-C8 178°,0.0
2,C1-S2-C3-C4 -140°; S5-C6-S7-C8 -174°,0.0

16
CSc1csc(SC)n1 conformer 1, 0.0 kJ/mol
C 1.311 0.479 -2.273
S 1.366 -1.271 -1.841
C 0.083 -1.321 -0.649
C -0.785 -2.363 -0.519
S -1.807 -2.107 0.840
C -1.014 -0.590 1.111
S -1.529 0.430 2.426
C -0.331 1.758 2.235
N -0.053 -0.309 0.280
H 1.462 1.084 -1.385
H 0.364 0.730 -2.745
H 2.124 0.643 -2.976
H -0.872 -3.236 -1.141
H 0.677 1.375 2.352
H -0.439 2.223 1.261
H -0.558 2.473 3.022

16
CSc1csc(SC)n1 conformer 2, 0.0 kJ/mol
C -0.155 2.448 1.117
S -1.398 2.197 -0.164
C -0.706 0.810 -0.980
C -0.706 0.655 -2.333
S -0.072 -0.889 -2.745
C 0.189 -1.196 -1.060
S 0.906 -2.704 -0.559
C 0.752 -2.507 1.222
N -0.190 -0.246 -0.256
H -0.029 1.535 1.691
H -0.535 3.238 1.760
H 0.792 2.755 0.682
H -1.033 1.355 -3.081
H -0.291 -2.382 1.495
H 1.326 -1.649 1.557
H 1.150 -3.421 1.655